Proton affinities, computed (gas phase, 298.15 K, from a machine-learned potential, ±0.02 eV):

**CN(C)C(N)CCl**

ion formed: atom; proton affinity (eV)
C[NH+](C)C(N)CCl: N; 9.977
CN(C)C([NH3+])CCl: N; 9.503

**OCCn1cccc1**

[OH2+]CCn1cccc1: O; 8.324